**Electron affinities of radicals, calculated (gas phase, 298.15 K, ±0.02 eV)**

radical: anion, electron affinity (eV)
[NH]CC=CC=C=O: [NH-]CC=CC=C=O, 1.015
[CH2]C(=O)NC1CCC(B(O)O)NC1: [CH2-]C(=O)NC1CCC(B(O)O)NC1, 1.712
C#CCOC(=O)[C](O)Br: C#CCOC(=O)[C-](O)Br, 1.790
CC(=O)NC1CCC(B(O)O)[N]C1: CC(=O)NC1CCC(B(O)O)[N-]C1, 1.935
N#Cc1ccc(-c2ccc([NH])o2)cc1: N#Cc1ccc(-c2ccc([NH-])o2)cc1, 2.198
CS(=O)(=O)C1C[CH]C(=O)C(c2ccccc2)C1: CS(=O)(=O)C1C[CH-]C(=O)C(c2ccccc2)C1, 2.302
CS(=O)(=O)[C]1CCC(=O)C(c2ccccc2)C1: CS(=O)(=O)[C-]1CCC(=O)C(c2ccccc2)C1, 2.335
[CH2]C(=O)NCC(=O)OC(=O)Cc1ccncc1: [CH2-]C(=O)NCC(=O)OC(=O)Cc1ccncc1, 2.371
C=C(O[CH]S(N)(=O)=O)c1ncn[nH]1: C=C(O[CH-]S(N)(=O)=O)c1ncn[nH]1, 2.394
CS(=O)(=O)C1CCC(=O)[C](c2ccccc2)C1: CS(=O)(=O)C1CCC(=O)[C-](c2ccccc2)C1, 2.466
CC(=O)N[CH]C(=O)OC(=O)Cc1ccncc1: CC(=O)N[CH-]C(=O)OC(=O)Cc1ccncc1, 2.514
Cc1ccc(C(O)[S])cc1: Cc1ccc(C(O)[S-])cc1, 2.588
[CH2]S(=O)(=O)C1CCC(=O)C(c2ccccc2)C1: [CH2-]S(=O)(=O)C1CCC(=O)C(c2ccccc2)C1, 2.664
CC(=O)NC1CCC(B([O])O)NC1: CC(=O)NC1CCC(B([O-])O)NC1, 2.886
CC[N]C(=O)OCBr: CC[N-]C(=O)OCBr, 3.055
CC(=O)[N]C1CCC(B(O)O)NC1: CC(=O)[N-]C1CCC(B(O)O)NC1, 3.057
CC(=O)NCC(=O)OC(=O)[CH]c1ccncc1: CC(=O)NCC(=O)OC(=O)[CH-]c1ccncc1, 3.275
CC(=O)[N]CC(=O)OC(=O)Cc1ccncc1: CC(=O)[N-]CC(=O)OC(=O)Cc1ccncc1, 3.646
[C]#CCOC(=O)C(O)Br: [C-]#CCOC(=O)C(O)Br, 3.682
C=C(OCS(N)(=O)=O)C1=NC=N[N]1: C=C(OCS(N)(=O)=O)c1ncn[n-]1, 4.004
C=C(OCS([NH])(=O)=O)c1ncn[nH]1: C=C(OCS([NH-])(=O)=O)c1ncn[nH]1, 4.113